## Calculated bonds broken and formed (gas phase, 298.15 K, bond dissociation enthalpies in kJ/mol, machine-learned potential, ±2 kJ/mol)

COc1ccc(CC(O)CF)cc1 + F (hydrogen fluoride) -> OC(CF)Cc1ccc(F)cc1 + CO (methanol)
Broken: C-O in COc1ccc(CC(O)CF)cc1 426, F-H in F (hydrogen fluoride) 570
Formed: C-F in OC(CF)Cc1ccc(F)cc1 529, O-H in CO (methanol) 438
ΔH = 996 - 967 = 29 kJ/mol